## Calculated tautomers (gas phase, 298.15 K, ±1.2 to 3 kJ/mol)

tautomer A	tautomer B	ΔH (A to B) (kJ/mol)	ΔG (A to B) (kJ/mol)
CC(=O)c1ccc2cc(C=O)oc2c1	C=C(O)c1ccc2cc(C=O)oc2c1	49.7	51.3
CCCC(=O)S	CCC=C(O)S	73.2	71.3
CCCC(=O)S	CCCC(O)=S	18.8	20.1
CCc1cccc(C(=O)NCC(=O)OC)c1	CCc1cccc(C(=O)NC=C(O)OC)c1	92.9	96.5
CCc1cccc(C(=O)NCC(=O)OC)c1	CCc1cccc(C(O)=NCC(=O)OC)c1	53.5	58.2
CCc1cccc(C(=O)NCC(=O)OC)c1	CCc1cccc(C(O)=NC=C(O)OC)c1	138.5	141.8
CC(=O)c1nc(Br)co1	C=C(O)c1nc(Br)co1	30.5	34.3
C#Cc1cc(O)cc(C#C)c1	C#CC1=CC(=O)CC(C#C)=C1	70.7	67.3
C=NOC(=O)CC1CCC1	C=NOC(O)=CC1CCC1	87.9	87.0
CN(C)c1nccc(Cc2ccccc2)n1	CN(C)C1=NC(=Cc2ccccc2)C=CN1	84.8	86.5
CN(C)c1nccc(Cc2ccccc2)n1	CN(C)C1=NC=CC(=Cc2ccccc2)N1	67.1	67.9
CNc1ccc([Si](C)(C)CC=NO)o1	CNc1ccc([Si](C)(C)CCN=O)o1	76.8	73.1
CNc1ccc([Si](C)(C)CC=NO)o1	CN=C1CC=C([Si](C)(C)CCN=O)O1	92.1	88.2
CNc1ccc([Si](C)(C)CC=NO)o1	CN=C1CC=C([Si](C)(C)CC=NO)O1	19.7	17.6
C=Cc1cccc(C(=O)NCCN)c1	C=Cc1cccc(C(O)=NCCN)c1	43.8	47.4
N#CCC=CC(=O)CC(N)=O	N#CC=CCC(O)=CC(N)=O	-9.2	-6.3
N#CCC=CC(=O)CC(N)=O	N#CC=CCC(=O)CC(N)=O	-1.1	-0.9
N#CCC=CC(=O)CC(N)=O	N#CC=CCC(O)=CC(=N)O	63.2	66.9
N#CCC=CC(=O)CC(N)=O	N#CC=CC=C(O)CC(N)=O	0.8	2.9
CC(=O)CCC(=O)P(C)C	CC(O)=CCC(=O)P(C)C	38.0	42.0
CC(=O)CCC(=O)P(C)C	CC(O)=CC=C(O)P(C)C	66.6	69.9
CC(=O)CCC(=O)P(C)C	C=C(O)CC=C(O)P(C)C	90.9	95.2
CC(=O)CCC(=O)P(C)C	C=C(O)CCC(=O)P(C)C	50.1	54.2
CC(=O)NCCN=O	C=C(O)NCC=NO	47.6	49.5
CC(=O)NCCN=O	CC(=O)NCC=NO	-59.5	-60.3
CC(=O)NCCN=O	CC(O)=NCC=NO	-7.2	-0.8
CC(=O)NCCN=O	C=C(O)NCCN=O	109.2	110.7